**Bond strengths (computed, gas phase, 298.15 K, ±0.4 kcal/mol)**

**(2-oxopropyl)acetylene (C#CCC(C)=O)**

bond: radicals formed | bond dissociation enthalpy (kcal/mol)
C-C: C#C[CH2] + acetyl radical (C[C]=O) | 71.3
C-H: C#C[CH]C(C)=O + hydrogen atom ([H]) | 83.9
C-C: C#CC[C]=O + methyl radical ([CH3]) | 85.8
C-H: C#CCC([CH2])=O + hydrogen atom ([H]) | 95.9
C-C: [C]#C + [CH2]C(C)=O | 118.2
C-H: [C]#CCC(C)=O + hydrogen atom ([H]) | 133.6

**chloromethylacetylene (C#CCCl)**

C-Cl: C#C[CH2] + chlorine atom ([Cl]) | 69.6
C-H: C#C[CH]Cl + hydrogen atom ([H]) | 87.2
C-C: [C]#C + [CH2]Cl | 119.9
C-H: [C]#CCCl + hydrogen atom ([H]) | 133.9